Reaction energies, calculated (isolated molecules, 298.15 K, from a machine-learned potential, ±0.04 eV)

reaction	ΔH (eV)
COC(=O)C(=O)Cc1ccc(F)cc1 + hydrogen, [H][H] -> COC(=O)C(O)Cc1ccc(F)cc1	-0.992
COC(=O)C(=O)Cc1ccc(F)cc1 + nitric acid, O[N+](=O)[O-] -> COC(=O)C(=O)Cc1ccc(F)cc1[N+](=O)[O-] + water, O	-1.177